Computed geometry and vibrations (isolated molecules, Å, at the energy minimum)

C=C[C@H]1CN(Cc2ccccc2)CCO1, C13H17NO

Vibrational wavenumbers, cm⁻¹: 27, 44, 63, 79, 160, 169, 189, 235, 284, 315, 343, 386, 407, 411, 441, 474, 507, 563, 608, 626, 631, 665, 710, 758, 833, 854, 861, 891, 925, 931, 949, 972, 989, 1001, 1006, 1012, 1019, 1021, 1036, 1049, 1095, 1107, 1117, 1132, 1166, 1172, 1183, 1196, 1204, 1237, 1241, 1261, 1302, 1307, 1321, 1334, 1340, 1360, 1378, 1386, 1399, 1417, 1432, 1454, 1484, 1486, 1494, 1500, 1506, 1533, 1634, 1655, 1698, 2930, 2933, 2938, 2970, 3006, 3053, 3072, 3086, 3113, 3153, 3166, 3171, 3179, 3188, 3197, 3207, 3256
Zero-point energy: 727 kJ/mol
Entropy at 298.15 K (vibrations below 60 cm^-1 counted as 60): 481.1 J/(mol K)
Rotational constants (GHz): 1.136, 0.324, 0.284

32
C13H17NO
C -0.782 -1.235 -4.143
H -1.824 -1.596 -2.359
N 0.579 0.941 -0.127
C 1.428 1.746 -0.992
C -1.565 -0.109 3.471
H 0.946 -0.861 -1.187
C 0.106 -0.219 -0.872
H -1.504 0.834 -1.789
H -0.554 -0.807 -0.234
C 1.301 0.534 1.071
C 0.401 -0.151 2.065
H 1.750 2.635 -0.446
H 1.280 2.719 -2.910
H -0.102 -0.595 -4.686
H -1.959 -1.896 4.599
C -0.721 0.514 2.562
H 1.724 1.436 1.518
C -1.300 -1.410 3.893
C 0.650 2.157 -2.224
C -0.187 -2.080 3.402
H 2.327 1.188 -1.303
H -0.931 1.519 2.219
H 2.143 -0.133 0.822
H 0.023 -3.091 3.721
C -1.139 -0.949 -2.894
H -0.201 2.779 -1.925
H 1.520 -1.977 2.102
O 0.188 1.024 -2.936
C 0.657 -1.450 2.491
H -2.431 0.416 3.850
C -0.647 0.229 -2.117
H -1.172 -2.110 -4.641

C=C[C@H]1CN(N(C)C)CCO1, C8H16N2O

Vibrational wavenumbers, cm⁻¹: 71, 93, 132, 161, 187, 244, 260, 279, 286, 332, 346, 383, 449, 468, 493, 515, 557, 618, 678, 798, 868, 909, 936, 951, 982, 1008, 1018, 1030, 1044, 1070, 1110, 1114, 1124, 1146, 1172, 1187, 1226, 1249, 1261, 1277, 1297, 1310, 1317, 1335, 1375, 1386, 1409, 1418, 1438, 1452, 1459, 1485, 1488, 1499, 1502, 1504, 1510, 1520, 1697, 2956, 2960, 2965, 2972, 2981, 3011, 3082, 3085, 3088, 3105, 3115, 3131, 3146, 3152, 3165, 3256
Zero-point energy: 632 kJ/mol
Entropy at 298.15 K (vibrations below 60 cm^-1 counted as 60): 430.5 J/(mol K)
Rotational constants (GHz): 1.979, 0.697, 0.599

27
C8H16N2O
C -2.981 0.307 0.135
H 2.215 2.432 0.049
C 3.047 -1.890 -1.342
H -0.183 2.568 0.844
N -0.667 0.703 0.093
N -1.818 0.628 0.938
O 2.038 0.561 -0.680
H -0.773 -1.252 -0.644
H 0.645 0.107 -2.120
C 1.089 -0.338 -1.218
C 0.312 1.618 0.652
H -0.770 -0.076 2.611
H -1.686 -1.346 1.769
H -3.864 0.344 0.772
H 0.407 -1.053 0.673
C 1.765 -1.623 -1.574
C 1.429 1.799 -0.356
H 1.128 -2.363 -2.045
C -1.686 -0.288 2.063
H 3.472 -2.844 -1.617
H -3.078 1.044 -0.657
H 3.688 -1.156 -0.878
C -0.034 -0.575 -0.213
H -2.527 -0.121 2.733
H 0.738 1.245 1.595
H 1.026 2.261 -1.264
H -2.932 -0.695 -0.315

C=C[C@H]1CN(O)CCO1, C6H11NO2

Vibrational wavenumbers, cm⁻¹: 79, 156, 188, 219, 275, 293, 354, 396, 424, 464, 483, 563, 624, 672, 837, 876, 922, 952, 978, 998, 1014, 1025, 1046, 1109, 1124, 1142, 1165, 1220, 1243, 1272, 1302, 1310, 1327, 1369, 1371, 1383, 1404, 1419, 1454, 1491, 1502, 1511, 1698, 2972, 3002, 3005, 3014, 3103, 3105, 3120, 3155, 3168, 3257, 3830
Zero-point energy: 451 kJ/mol
Entropy at 298.15 K (vibrations below 60 cm^-1 counted as 60): 378.7 J/(mol K)
Rotational constants (GHz): 3.162, 1.151, 0.911

20
C6H11NO2
H -0.010 -2.292 -0.074
C 0.868 -1.726 0.260
C -1.543 1.962 -1.800
O 0.389 0.105 -1.248
H -1.252 1.256 -2.563
O -0.069 -1.736 2.379
H 0.919 1.450 0.209
C -0.997 1.921 -0.587
C 0.026 0.922 -0.153
H 1.599 -1.431 -1.743
H 1.645 -2.424 0.566
H -1.408 -0.465 0.655
N 0.531 -0.876 1.393
H -0.759 0.689 1.845
H -2.284 2.708 -2.046
C -0.508 0.064 0.990
H 2.279 -0.317 -0.539
C 1.371 -0.838 -0.861
H -1.294 2.635 0.172
H 0.498 -1.607 3.143